Effects of one substituent (computed, gas phase, 298.15 K, ±0.5 kcal/mol):

Bond dissociation enthalpy

| substituent | molecule | product | bond dissociation enthalpy (kcal/mol) |
| --- | --- | --- | --- |
| ethynyl | C#CCCCCCNC(C)=O | C#C[CH]CCCCNC(C)=O + [H] | 88.7 |
| phenyl | CC(=O)NCCCCCc1ccccc1 | CC(=O)NCCCC[CH]c1ccccc1 + [H] | 89.5 |
| amino | CC(=O)NCCCCCN | CC(=O)NCCCC[CH]N + [H] | 92.1 |
| acetamido | CC(=O)NCCCCCNC(C)=O | CC(=O)N[CH]CCCCNC(C)=O + [H] | 93.4 |
| methoxy | COCCCCCNC(C)=O | CO[CH]CCCCNC(C)=O + [H] | 95.3 |
| tert-butyl | CC(=O)NCCCCCC(C)(C)C | CC(=O)NCCCC[CH]C(C)(C)C + [H] | 98.6 |
| aminomethyl | CC(=O)NCCCCCCN | CC(=O)NCCCC[CH]CN + [H] | 98.6 |
| trifluoromethyl | CC(=O)NCCCCCC(F)(F)F | CC(=O)NCCCC[CH]C(F)(F)F + [H] | 101.1 |

| substituent | molecule | product | bond dissociation enthalpy (kcal/mol) |
| --- | --- | --- | --- |
| dimethylamino | CN(C)CC(N=O)P(C)C | CN(C)C[C](N=O)P(C)C + [H] | 66.2 |
| 4-cyanophenyl | CP(C)C(Cc1ccc(C#N)cc1)N=O | CP(C)[C](Cc1ccc(C#N)cc1)N=O + [H] | 66.9 |
| isopropenyl | C=C(C)CC(N=O)P(C)C | C=C(C)C[C](N=O)P(C)C + [H] | 67.2 |
| methoxy | COCC(N=O)P(C)C | COC[C](N=O)P(C)C + [H] | 68.0 |
| H | CC(N=O)P(C)C | C[C](N=O)P(C)C + [H] | 68.7 |
| propargyl | C#CCCC(N=O)P(C)C | C#CCC[C](N=O)P(C)C + [H] | 69.2 |
| fluoro | CP(C)C(CF)N=O | CP(C)[C](CF)N=O + [H] | 70.0 |
| difluoromethyl | CP(C)C(CC(F)F)N=O | CP(C)[C](CC(F)F)N=O + [H] | 70.2 |

Proton affinity

| substituent | molecule | product | proton affinity (kcal/mol) |
| --- | --- | --- | --- |
| methoxycarbonyl | COC(=O)PCc1ccc(C)cc1 | COC(=O)[PH2+]Cc1ccc(C)cc1 | 209.3 |
| H | Cc1ccc(CP)cc1 | Cc1ccc(C[PH3+])cc1 | 210.3 |
| carbamoyl | Cc1ccc(CPC(N)=O)cc1 | Cc1ccc(C[PH2+]C(N)=O)cc1 | 210.6 |
| fluoromethyl | Cc1ccc(CPCF)cc1 | Cc1ccc(C[PH2+]CF)cc1 | 211.8 |
| phenyl | Cc1ccc(CPc2ccccc2)cc1 | Cc1ccc(C[PH2+]c2ccccc2)cc1 | 223.9 |
| 4-aminophenyl | Cc1ccc(CPc2ccc(N)cc2)cc1 | Cc1ccc(C[PH2+]c2ccc(N)cc2)cc1 | 230.1 |